Relaxed molecules: computed positions (Å); atoms in the order of the SMILES, hydrogens last

## C=C(C)[C@@H](O)[C@@H](O)C[SiH3]

Angles: C1–C2–C3 123°, C1–C2–C4 122°, C3–C2–C4 115°, C2–C4–O5 114°, C2–C4–C6 113°, O5–C4–C6 105°, C4–C6–O7 109°, C4–C6–C8 113°, O7–C6–C8 111°, C6–C8–Si9 112°

| atom | x (Å) | y (Å) | z (Å) |
| --- | --- | --- | --- |
| C1 | -0.761 | 1.206 | 2.168 |
| C2 | -1.217 | 0.582 | 1.081 |
| C3 | -2.232 | -0.520 | 1.150 |
| C4 | -0.748 | 0.941 | -0.304 |
| O5 | 0.090 | 2.089 | -0.344 |
| C6 | 0.062 | -0.171 | -0.974 |
| O7 | 0.381 | 0.228 | -2.299 |
| C8 | 1.311 | -0.557 | -0.191 |
| Si9 | 2.448 | -1.660 | -1.195 |
| H10 | -0.010 | 1.980 | 2.098 |
| H11 | -1.123 | 0.939 | 3.151 |
| H12 | -2.613 | -0.635 | 2.162 |
| H13 | -3.072 | -0.321 | 0.483 |
| H14 | -1.800 | -1.474 | 0.841 |
| H15 | -1.628 | 1.111 | -0.936 |
| H16 | -0.420 | 2.846 | -0.053 |
| H17 | -0.582 | -1.044 | -1.087 |
| H18 | 0.753 | 1.114 | -2.231 |
| H19 | 1.029 | -1.070 | 0.730 |
| H20 | 1.850 | 0.344 | 0.109 |
| H21 | 3.415 | -2.312 | -0.287 |
| H22 | 1.659 | -2.713 | -1.868 |
| H23 | 3.209 | -0.902 | -2.204 |

## NCC(=O)[C@@H](O)[SiH3]

Angles: N1–C2–C3 116°, C2–C3–O4 122°, C2–C3–C5 119°, O4–C3–C5 119°, C3–C5–O6 110°, C3–C5–Si7 113°, O6–C5–Si7 106°

| atom | x (Å) | y (Å) | z (Å) |
| --- | --- | --- | --- |
| N1 | 1.881 | -2.010 | -0.223 |
| C2 | 0.603 | -1.353 | -0.059 |
| C3 | 0.667 | 0.120 | 0.302 |
| O4 | 1.711 | 0.743 | 0.277 |
| C5 | -0.604 | 0.827 | 0.689 |
| O6 | -0.332 | 2.162 | 1.070 |
| Si7 | -1.863 | 0.918 | -0.732 |
| H8 | 2.437 | -1.498 | -0.896 |
| H9 | 2.401 | -1.967 | 0.643 |
| H10 | 0.014 | -1.873 | 0.699 |
| H11 | 0.031 | -1.440 | -0.986 |
| H12 | -1.046 | 0.275 | 1.525 |
| H13 | 0.624 | 2.264 | 0.955 |
| H14 | -2.992 | 1.746 | -0.285 |
| H15 | -2.338 | -0.437 | -1.082 |
| H16 | -1.192 | 1.523 | -1.896 |

## N[C@H]1CC[C@H](CCl)CC1

Angles: N1–C2–C3 109°, N1–C2–C9 109°, C3–C2–C9 110°, C2–C3–C4 111°, C3–C4–C5 111°, C4–C5–C6 112°, C4–C5–C8 110°, C6–C5–C8 109°, C5–C6–Cl7 112°, C5–C8–C9 111°, C2–C9–C8 111°

| atom | x (Å) | y (Å) | z (Å) |
| --- | --- | --- | --- |
| N1 | 2.833 | -0.902 | -0.340 |
| C2 | 1.494 | -0.625 | 0.172 |
| C3 | 1.254 | 0.877 | 0.179 |
| C4 | -0.162 | 1.214 | 0.628 |
| C5 | -1.199 | 0.527 | -0.254 |
| C6 | -2.618 | 0.795 | 0.205 |
| Cl7 | -3.059 | 2.525 | 0.080 |
| C8 | -0.957 | -0.984 | -0.274 |
| C9 | 0.466 | -1.311 | -0.715 |
| H10 | 3.017 | -1.898 | -0.328 |
| H11 | 3.532 | -0.470 | 0.251 |
| H12 | 1.352 | -0.994 | 1.200 |
| H13 | 1.982 | 1.365 | 0.832 |
| H14 | 1.429 | 1.253 | -0.833 |
| H15 | -0.318 | 2.292 | 0.616 |
| H16 | -0.309 | 0.882 | 1.662 |
| H17 | -1.095 | 0.905 | -1.276 |
| H18 | -3.338 | 0.254 | -0.402 |
| H19 | -2.750 | 0.517 | 1.250 |
| H20 | -1.130 | -1.384 | 0.731 |
| H21 | -1.676 | -1.469 | -0.936 |
| H22 | 0.627 | -0.975 | -1.743 |
| H23 | 0.624 | -2.392 | -0.702 |

## FCC(=S)c1ccccc1

Angles: F1–C2–C3 112°, C2–C3–S4 118°, C2–C3–C5 118°, S4–C3–C5 124°, C3–C5–C6 121°, C3–C5–C10 120°, C6–C5–C10 119°, C5–C6–C7 120°, C6–C7–C8 120°, C7–C8–C9 120°, C8–C9–C10 120°, C5–C10–C9 121°

| atom | x (Å) | y (Å) | z (Å) |
| --- | --- | --- | --- |
| F1 | 2.236 | 1.667 | 0.691 |
| C2 | 1.025 | 2.300 | 0.921 |
| C3 | -0.074 | 1.307 | 1.214 |
| S4 | -1.112 | 1.650 | 2.423 |
| C5 | -0.193 | 0.128 | 0.340 |
| C6 | 0.428 | 0.101 | -0.915 |
| C7 | 0.267 | -0.993 | -1.755 |
| C8 | -0.493 | -2.083 | -1.345 |
| C9 | -1.098 | -2.072 | -0.091 |
| C10 | -0.956 | -0.975 | 0.741 |
| H11 | 1.143 | 2.971 | 1.766 |
| H12 | 0.772 | 2.876 | 0.028 |
| H13 | 1.034 | 0.931 | -1.242 |
| H14 | 0.741 | -0.996 | -2.726 |
| H15 | -0.608 | -2.938 | -1.996 |
| H16 | -1.683 | -2.921 | 0.235 |
| H17 | -1.430 | -0.955 | 1.713 |